**Conformers of CP(C)c1cccc2c1C[C@H](O)S2 (calculated, isolated molecules, atoms numbered as in the SMILES, hydrogens last, machine-learned potential, ±0.4 kJ/mol)**

| conformer | shape | ΔE (kJ/mol) |
| --- | --- | --- |
| 1 | C1-P2-C4-C5 106°; C10-C11-O12-H26 -164° | 0.00 |
| 2 | C1-P2-C4-C5 59°; C10-C11-O12-H26 -63° | 1.43 |
| 3 | C1-P2-C4-C5 -105°; C10-C11-O12-H26 -60° | 6.11 |
| 4 | C1-P2-C4-C5 -118°; C10-C11-O12-H26 -67° | 8.00 |
| 5 | C1-P2-C4-C5 63°; C10-C11-O12-H26 62° | 13.15 |